Vibrations, calculated (isolated molecules, harmonic)

O=C(C[C@@H]1CO1)O/N=C/c1ccc(F)cc1, C11H10FNO3

Vibrational wavenumbers, cm⁻¹: 14, 27, 37, 48, 71, 98, 131, 160, 210, 238, 251, 361, 379, 398, 403, 428, 445, 475, 531, 578, 597, 644, 729, 730, 801, 832, 839, 856, 871, 882, 899, 953, 956, 983, 983, 994, 1014, 1033, 1086, 1115, 1125, 1149, 1166, 1176, 1184, 1236, 1237, 1272, 1294, 1322, 1330, 1366, 1375, 1444, 1455, 1475, 1540, 1554, 1632, 1658, 1674, 1839, 3062, 3107, 3115, 3124, 3158, 3186, 3207, 3213, 3221, 3221
Zero-point energy: 5.282 eV
Entropy at 298.15 K (vibrations below 60 cm^-1 counted as 60): 515.5 J/(mol K)
Rotational constants (GHz): 2.698, 0.143, 0.138

O=C(C[C@@H]1CO1)O/N=C\c1ccc(F)cc1, C11H10FNO3

Vibrational wavenumbers, cm⁻¹: 17, 31, 51, 69, 86, 112, 136, 153, 218, 236, 298, 375, 385, 419, 422, 443, 492, 533, 556, 579, 584, 642, 717, 733, 801, 830, 848, 854, 856, 881, 897, 911, 935, 972, 987, 994, 1012, 1034, 1086, 1124, 1130, 1156, 1175, 1186, 1188, 1216, 1236, 1278, 1293, 1324, 1332, 1365, 1386, 1447, 1448, 1466, 1539, 1549, 1633, 1654, 1681, 1828, 3074, 3115, 3118, 3159, 3160, 3187, 3212, 3218, 3222, 3263
Zero-point energy: 5.303 eV
Entropy at 298.15 K (vibrations below 60 cm^-1 counted as 60): 507.8 J/(mol K)
Rotational constants (GHz): 1.999, 0.174, 0.162